Computed conformers (gas phase, atoms numbered as in the SMILES, hydrogens last, ±0.1 kcal/mol)

**O=C(O)c1ccc2ccc(Br)nc2c1**

conformer: shape | energy above the lowest (kcal/mol)
- 1: O1-C2-O3-H15 0°; O1-C2-C4-C5 0° | 0.00
- 2: O1-C2-O3-H15 0°; O1-C2-C4-C5 180° | 0.52
- 3: O1-C2-O3-H15 173°; O1-C2-C4-C5 -18° | 5.70
- 4: O1-C2-O3-H15 -172°; O1-C2-C4-C5 -156° | 7.09

**O=C(O)c1ccc2ccc(C(=O)O)nc2c1**

- 1: O1-C2-O3-H17 0°; O1-C2-C4-C5 0°; C9-C10-C11-O12 0°; C10-C11-O13-H22 0°; hydrogen bond O13-H···N14 1.99 Å | 0.00
- 2: O1-C2-O3-H17 0°; O1-C2-C4-C5 -180°; C9-C10-C11-O12 0°; C10-C11-O13-H22 0°; hydrogen bond O13-H···N14 1.99 Å | 0.42
- 3: O1-C2-O3-H17 0°; O1-C2-C4-C5 0°; C9-C10-C11-O12 -1°; C10-C11-O13-H22 180° | 3.47
- 4: O1-C2-O3-H17 0°; O1-C2-C4-C5 179°; C9-C10-C11-O12 1°; C10-C11-O13-H22 -180° | 4.02
- 5: O1-C2-O3-H17 0°; O1-C2-C4-C5 0°; C9-C10-C11-O12 180°; C10-C11-O13-H22 180° | 5.05

**O=C(O)c1ccc2ccc(C(F)(F)F)nc2c1**

- 1: O1-C2-O3-H18 0°; O1-C2-C4-C5 0°; C9-C10-C11-F12 -72° | 0.00
- 2: O1-C2-O3-H18 0°; O1-C2-C4-C5 -180°; C9-C10-C11-F12 167° | 0.57
- 3: O1-C2-O3-H18 -174°; O1-C2-C4-C5 18°; C9-C10-C11-F12 -73° | 5.81
- 4: O1-C2-O3-H18 -172°; O1-C2-C4-C5 -154°; C9-C10-C11-F12 -45° | 7.31

**O=C(O)c1ccc2ccc(CO)cc2n1**

- 1: O1-C2-O3-H16 180°; O1-C2-C4-C5 0°; C9-C10-C11-O12 52°; C10-C11-O12-H23 61°; hydrogen bond O3-H···N15 1.98 Å | 0.00
- 2: O1-C2-O3-H16 -180°; O1-C2-C4-C5 -1°; C9-C10-C11-O12 168°; C10-C11-O12-H23 -67°; hydrogen bond O3-H···N15 1.98 Å | 0.37
- 3: O1-C2-O3-H16 -180°; O1-C2-C4-C5 -1°; C9-C10-C11-O12 -179°; C10-C11-O12-H23 -180°; hydrogen bond O3-H···N15 1.97 Å | 0.57
- 4: O1-C2-O3-H16 -180°; O1-C2-C4-C5 0°; C9-C10-C11-O12 36°; C10-C11-O12-H23 -173°; hydrogen bond O3-H···N15 1.97 Å | 0.85